## Reaction enthalpies from bond strengths (calculated, gas phase, 298.15 K, bond dissociation enthalpies in kJ/mol, ±2 kJ/mol)

C=CC=CC(=O)CCl + hydrogen bromide, Br → O=C(Br)CCl + 1,3-butadiene, C=CC=C: ΔH 22.2 kJ/mol
  broken: C-C in C=CC=CC(=O)CCl 408.1, Br-H in hydrogen bromide, Br 364.7
  formed: C-Br in O=C(Br)CCl 283.0, C-H in 1,3-butadiene, C=CC=C 467.6

COCC(=O)N(C)CO + ammonia, N → hydroxylamine, NO + COCC(=O)N(C)C: ΔH 182.3 kJ/mol
  broken: O-C in COCC(=O)N(C)CO 388.2, N-H in ammonia, N 448.6
  formed: O-N in hydroxylamine, NO 265.9, C-H in COCC(=O)N(C)C 388.6

CC(=O)NCCF + hydrogen peroxide, OO → ONCCF + acetic acid, CC(=O)O: ΔH -108.4 kJ/mol
  broken: N-C in CC(=O)NCCF 407.8, O-O in hydrogen peroxide, OO 209.5
  formed: N-O in ONCCF 268.2, C-O in acetic acid, CC(=O)O 457.5

CC(=O)CCC(N)O + hydrogen, [H][H] → water, O + CC(=O)CCCN: ΔH -52.5 kJ/mol
  broken: O-C in CC(=O)CCC(N)O 393.0, H-H in hydrogen, [H][H] 435.4
  formed: O-H in water, O 496.4, C-H in CC(=O)CCCN 384.5